## Geometry (calculated, isolated molecules, Å, at the energy minimum)

### CCO[C@](C)(B(O)O)[P@](CCO)c1cncc(Br)c1Cl, C11H17BBrClNO4P

Rotational constants (GHz): 0.300, 0.169, 0.139

37
CCO[C@](C)(B(O)O)[P@](CCO)c1cncc(Br)c1Cl
C -2.3702 -0.6796 -0.0354
H 1.7786 -0.8002 2.4013
N -3.3504 -1.2071 -0.7707
H -0.9059 -0.5136 2.4041
H -2.4977 0.4138 4.1719
H 3.8843 0.0834 -2.6176
C 2.2311 -0.3542 1.5182
O 1.9078 -0.2040 -0.9202
O 0.0394 -2.4652 1.2715
H 1.0704 -1.9384 -1.6543
H 2.4705 0.9812 -3.1841
H 3.5180 0.9439 -0.3141
C -0.6889 0.5452 2.2524
H 2.5308 0.6667 1.7609
O -2.2076 1.3114 3.9992
O 0.5957 -2.4829 -1.0158
H -0.3245 -3.3229 1.0372
C 1.2572 -0.4201 0.3427
C 2.7102 0.9638 -1.0495
H 0.1345 0.8065 2.9194
C 3.2734 0.9689 -2.4495
H 2.1026 1.8534 -0.8650
H 3.1265 -0.9269 1.2719
H 3.8953 1.8506 -2.5990
H -1.6385 2.4664 2.4580
P -0.0714 0.9160 0.5545
C -3.4061 -0.8579 -2.0525
H -2.3491 -0.9960 0.9979
B 0.6010 -1.8587 0.1866
H -4.1949 -1.2920 -2.6519
C -1.4021 0.2129 -0.5039
C -1.8801 1.4175 2.6228
Br -2.7049 0.4423 -4.4565
C -2.5070 0.0279 -2.6372
H -2.7469 1.1784 2.0010
Cl -0.3855 1.6932 -2.5410
C -1.4958 0.5764 -1.8533

### CCO[C@](C)(B(O)O)[P@@](CCO)c1cncc(Br)c1Cl, C11H17BBrClNO4P

Rotational constants (GHz): 0.316, 0.156, 0.122

37
CCO[C@](C)(B(O)O)[P@@](CCO)c1cncc(Br)c1Cl
C 0.2075 1.5369 -3.3686
H 1.9672 1.4921 0.4421
B -0.6210 2.3246 1.2568
O 0.9971 2.4399 -4.1253
O -0.8020 -0.1222 1.5647
H 0.3725 2.6403 -1.5394
H -0.3287 4.2383 1.2641
C -0.8960 -2.2110 -0.9274
H 0.5194 -0.7270 3.0381
C 0.5136 1.6120 -1.8797
H 1.9101 2.1502 -4.0858
H -0.8265 1.8246 -3.5494
H 1.7363 0.9083 2.0719
C -0.4680 -0.2706 2.9391
H -1.5706 -2.1052 3.0429
C -0.0583 -1.1130 -1.1725
C 1.4474 0.7416 1.0339
C -0.3999 -3.4959 -1.1329
O 0.1327 3.4313 1.0221
H 0.3332 0.5133 -3.7348
H -1.2824 -1.3380 4.6116
C -1.5213 -1.1519 3.5656
H -2.2773 1.5780 1.8544
H -0.4363 0.7103 3.4284
H 1.7881 -0.2512 0.7383
C -0.0553 0.8891 0.8557
H 1.9106 -0.5986 -1.8606
C 1.2246 -1.4043 -1.6404
N 1.7101 -2.6297 -1.8517
Cl -2.5149 -1.9929 -0.4052
O -1.8602 2.4440 1.7980
C 0.9041 -3.6539 -1.5913
P -0.6779 0.5965 -0.9070
H 1.2962 -4.6487 -1.7542
H -2.5019 -0.6815 3.5126
Br -1.4304 -5.0333 -0.8203
H 1.5581 1.3574 -1.6937